## Computed bond dissociation enthalpies (gas phase, 298.15 K, some bonds left out, machine-learned potential, ±0.6 kcal/mol)

### C#CC(C)O[N+](=O)[O-]

| bond | radicals formed | bond dissociation enthalpy (kcal/mol) |
| --- | --- | --- |
| C-H | [C]#CC(C)O[N+](=O)[O-] + hydrogen atom ([H]) | 133.8 |
| C-H | C#CC([CH2])O[N+](=O)[O-] + hydrogen atom ([H]) | 104.1 |
| C-C | C#C[CH]O[N+](=O)[O-] + methyl radical ([CH3]) | 80.9 |
| C-O | C#C[CH]C + [O][N+](=O)[O-] | 69.3 |
| N-O | C#CC(C)[O] + O=[N+][O-] | 42.0 |

### COC1CC(C(C)(C)C)CO1

| bond | radicals formed | bond dissociation enthalpy (kcal/mol) |
| --- | --- | --- |
| C-H | [CH2]C(C)(C)C1COC(OC)C1 + hydrogen atom ([H]) | 101.6 |
| C-H | COC1[CH]C(C(C)(C)C)CO1 + hydrogen atom ([H]) | 99.2 |
| C-H | [CH2]OC1CC(C(C)(C)C)CO1 + hydrogen atom ([H]) | 96.8 |
| C-H | CO[C]1CC(C(C)(C)C)CO1 + hydrogen atom ([H]) | 96.8 |
| C-H | COC1C[C](C(C)(C)C)CO1 + hydrogen atom ([H]) | 95.8 |
| C-H | COC1CC(C(C)(C)C)[CH]O1 + hydrogen atom ([H]) | 94.0 |
| C-O | methoxy radical (C[O]) + CC(C)(C)C1C[CH]OC1 | 90.1 |
| C-C | COC1CC([C](C)C)CO1 + methyl radical ([CH3]) | 86.6 |
| C-O | methyl radical ([CH3]) + CC(C)(C)C1COC([O])C1 | 84.4 |
| C-C | COC1C[CH]CO1 + tert-butyl radical (C[C](C)C) | 83.7 |

### Nc1[nH]nnc1CCO

| bond | radicals formed | bond dissociation enthalpy (kcal/mol) |
| --- | --- | --- |
| C-C | Nc1[c]nn[nH]1 + [CH2]CO | 115.0 |
| C-N | amino radical ([NH2]) + OCCc1[c][nH]nn1 | 111.2 |
| O-H | Nc1[nH]nnc1CC[O] + hydrogen atom ([H]) | 105.7 |
| C-O | [CH2]Cc1nn[nH]c1N + hydroxyl radical ([OH]) | 97.3 |
| C-H | Nc1[nH]nnc1C[CH]O + hydrogen atom ([H]) | 95.2 |
| C-H | Nc1[nH]nnc1[CH]CO + hydrogen atom ([H]) | 89.2 |
| N-H | NC1=C(CCO)N=N[N]1 + hydrogen atom ([H]) | 86.3 |
| N-H | [NH]c1[nH]nnc1CCO + hydrogen atom ([H]) | 85.9 |
| C-C | [CH2]c1nn[nH]c1N + [CH2]O | 79.6 |

### c1ccc2c(c1)CCC2CCCC1CCCCCC1

| bond | radicals formed | bond dissociation enthalpy (kcal/mol) |
| --- | --- | --- |
| C-H | [c]1ccc2c(c1)CCC2CCCC1CCCCCC1 + hydrogen atom ([H]) | 112.6 |
| C-H | [c]1cccc2c1CCC2CCCC1CCCCCC1 + hydrogen atom ([H]) | 112.3 |
| C-H | [c]1ccc2c(c1)C(CCCC1CCCCCC1)CC2 + hydrogen atom ([H]) | 112.3 |
| C-H | [c]1cccc2c1C(CCCC1CCCCCC1)CC2 + hydrogen atom ([H]) | 112.0 |
| C-H | [CH](CCC1CCc2ccccc21)C1CCCCCC1 + hydrogen atom ([H]) | 98.9 |
| C-H | [CH](CC1CCCCCC1)CC1CCc2ccccc21 + hydrogen atom ([H]) | 98.6 |
| C-H | [CH]1Cc2ccccc2C1CCCC1CCCCCC1 + hydrogen atom ([H]) | 97.9 |
| C-H | [CH](CCC1CCCCCC1)C1CCc2ccccc21 + hydrogen atom ([H]) | 97.5 |
| C-H | [CH]1CCCCC(CCCC2CCc3ccccc32)C1 + hydrogen atom ([H]) | 97.0 |
| C-H | [CH]1CCCC(CCCC2CCc3ccccc32)CC1 + hydrogen atom ([H]) | 96.3 |
| C-H | [CH]1CCCCCC1CCCC1CCc2ccccc21 + hydrogen atom ([H]) | 96.1 |
| C-H | c1ccc2c(c1)CCC2CCC[C]1CCCCCC1 + hydrogen atom ([H]) | 93.6 |
| C-C | [CH2]C1CCc2ccccc21 + [CH2]CC1CCCCCC1 | 89.4 |
| C-C | [CH2]CC1CCc2ccccc21 + [CH2]C1CCCCCC1 | 88.4 |
| C-H | [CH]1CC(CCCC2CCCCCC2)c2ccccc21 + hydrogen atom ([H]) | 87.1 |
| C-C | [CH2]CCC1CCc2ccccc21 + [CH]1CCCCCC1 | 84.6 |
| C-H | c1ccc2c(c1)CC[C]2CCCC1CCCCCC1 + hydrogen atom ([H]) | 83.4 |
| C-C | [CH]1CCc2ccccc21 + [CH2]CCC1CCCCCC1 | 76.6 |

### NCCC(=NO)Oc1ccccc1

| bond | radicals formed | bond dissociation enthalpy (kcal/mol) |
| --- | --- | --- |
| C-H | NCCC(=NO)Oc1[c]cccc1 + hydrogen atom ([H]) | 113.4 |
| C-H | NCCC(=NO)Oc1cc[c]cc1 + hydrogen atom ([H]) | 113.3 |
| C-H | NCCC(=NO)Oc1c[c]ccc1 + hydrogen atom ([H]) | 112.6 |
| C-C | [CH2]CN + ON=[C]Oc1ccccc1 | 101.2 |
| N-H | [NH]CCC(=NO)Oc1ccccc1 + hydrogen atom ([H]) | 100.5 |
| C-H | N[CH]CC(=NO)Oc1ccccc1 + hydrogen atom ([H]) | 92.1 |
| C-H | NC[CH]C(=NO)Oc1ccccc1 + hydrogen atom ([H]) | 91.0 |
| C-N | amino radical ([NH2]) + [CH2]CC(=NO)Oc1ccccc1 | 87.1 |
| O-H | NCCC(=N[O])Oc1ccccc1 + hydrogen atom ([H]) | 86.0 |
| C-O | NCC[C]=NO + phenoxy radical ([O]c1ccccc1) | 74.7 |
| C-C | [CH2]N + [CH2]C(=NO)Oc1ccccc1 | 72.0 |
| C-O | NCCC([O])=NO + phenyl radical ([c]1ccccc1) | 69.8 |
| N-O | [N]=C(CCN)Oc1ccccc1 + hydroxyl radical ([OH]) | 61.9 |

### CC(=O)NN1CCC(C#N)CC1=O

| bond | radicals formed | bond dissociation enthalpy (kcal/mol) |
| --- | --- | --- |
| C-C | CC(=O)NN1CC[CH]CC1=O + [C]#N | 118.7 |
| C-H | CC(=O)NN1C[CH]C(C#N)CC1=O + hydrogen atom ([H]) | 101.3 |
| C-H | [CH2]C(=O)NN1CCC(C#N)CC1=O + hydrogen atom ([H]) | 98.7 |
| C-H | CC(=O)NN1CCC(C#N)[CH]C1=O + hydrogen atom ([H]) | 96.4 |
| N-H | CC(=O)[N]N1CCC(C#N)CC1=O + hydrogen atom ([H]) | 95.2 |
| C-H | CC(=O)NN1[CH]CC(C#N)CC1=O + hydrogen atom ([H]) | 93.5 |
| C-H | CC(=O)NN1CC[C](C#N)CC1=O + hydrogen atom ([H]) | 91.1 |
| C-C | methyl radical ([CH3]) + N#CC1CCN(N[C]=O)C(=O)C1 | 90.5 |
| N-N | CC([NH])=O + N#CC1CC[N]C(=O)C1 | 83.0 |
| C-N | acetyl radical (C[C]=O) + N#CC1CCN([NH])C(=O)C1 | 76.8 |

### CCCNS(=O)(=O)c1cccc(C(C)=O)c1

| bond | radicals formed | bond dissociation enthalpy (kcal/mol) |
| --- | --- | --- |
| C-H | CCCNS(=O)(=O)c1[c]ccc(C(C)=O)c1 + hydrogen atom ([H]) | 114.3 |
| C-H | CCCNS(=O)(=O)c1[c]c(C(C)=O)ccc1 + hydrogen atom ([H]) | 113.3 |
| C-H | CCCNS(=O)(=O)c1c[c]cc(C(C)=O)c1 + hydrogen atom ([H]) | 113.2 |
| C-H | CCCNS(=O)(=O)c1cc[c]c(C(C)=O)c1 + hydrogen atom ([H]) | 112.8 |
| N-H | CCC[N]S(=O)(=O)c1cccc(C(C)=O)c1 + hydrogen atom ([H]) | 102.7 |
| C-H | [CH2]CCNS(=O)(=O)c1cccc(C(C)=O)c1 + hydrogen atom ([H]) | 101.6 |
| C-H | C[CH]CNS(=O)(=O)c1cccc(C(C)=O)c1 + hydrogen atom ([H]) | 99.2 |
| C-C | CCCNS(=O)(=O)c1c[c]ccc1 + acetyl radical (C[C]=O) | 97.9 |
| C-H | [CH2]C(=O)c1cccc(S(=O)(=O)NCCC)c1 + hydrogen atom ([H]) | 96.5 |
| C-H | CC[CH]NS(=O)(=O)c1cccc(C(C)=O)c1 + hydrogen atom ([H]) | 94.8 |
| C-C | methyl radical ([CH3]) + [CH2]CNS(=O)(=O)c1cccc(C(C)=O)c1 | 90.3 |
| C-N | [CH2]CC + CC(=O)c1cccc(S([NH])(=O)=O)c1 | 90.1 |
| C-C | CCCNS(=O)(=O)c1cccc([C]=O)c1 + methyl radical ([CH3]) | 86.0 |
| C-S | CCCN[S](=O)=O + CC(=O)c1c[c]ccc1 | 84.9 |
| C-C | ethyl radical ([CH2]C) + [CH2]NS(=O)(=O)c1cccc(C(C)=O)c1 | 84.9 |
| N-S | CCC[NH] + CC(=O)c1cccc([S](=O)=O)c1 | 74.7 |

### CC(=O)Nc1ccc(N(C)C)s1

| bond | radicals formed | bond dissociation enthalpy (kcal/mol) |
| --- | --- | --- |
| C-H | CC(=O)Nc1c[c]c(N(C)C)s1 + hydrogen atom ([H]) | 115.5 |
| C-H | CC(=O)Nc1[c]cc(N(C)C)s1 + hydrogen atom ([H]) | 115.5 |
| C-N | CC([NH])=O + CN(C)c1cc[c]s1 | 111.6 |
| C-N | CC(=O)Nc1cc[c]s1 + C[N]C | 97.6 |
| C-H | [CH2]C(=O)Nc1ccc(N(C)C)s1 + hydrogen atom ([H]) | 97.2 |
| C-H | [CH2]N(C)c1ccc(NC(C)=O)s1 + hydrogen atom ([H]) | 90.5 |
| C-C | methyl radical ([CH3]) + CN(C)c1ccc(N[C]=O)s1 | 89.4 |
| N-H | CC(=O)[N]c1ccc(N(C)C)s1 + hydrogen atom ([H]) | 76.4 |
| C-N | acetyl radical (C[C]=O) + CN(C)c1ccc([NH])s1 | 69.9 |
| C-N | C[N]c1ccc(NC(C)=O)s1 + methyl radical ([CH3]) | 59.4 |